Conformers of COc1ccc(CC(=O)/C=C\O)cc1 (calculated, isolated molecules, atoms numbered as in the SMILES, hydrogens last, ±0.004 eV)

| conformer | shape | relative energy (eV) |
| --- | --- | --- |
| 1 | C1-O2-C3-C4 180°; C5-C6-C7-C8 64°; C6-C7-C8-O9 -114°; C7-C8-C10-C11 -180°; C10-C11-O12-H24 0°; hydrogen bond O12-H···O9 1.69 Å | 0.000 |
| 2 | C1-O2-C3-C4 -180°; C5-C6-C7-C8 -115°; C6-C7-C8-O9 -122°; C7-C8-C10-C11 180°; C10-C11-O12-H24 0°; hydrogen bond O12-H···O9 1.69 Å | 0.002 |
| 3 | C1-O2-C3-C4 179°; C5-C6-C7-C8 -72°; C6-C7-C8-O9 15°; C7-C8-C10-C11 -178°; C10-C11-O12-H24 0°; hydrogen bond O12-H···O9 1.69 Å | 0.048 |
| 4 | C1-O2-C3-C4 -180°; C5-C6-C7-C8 -97°; C6-C7-C8-O9 -12°; C7-C8-C10-C11 179°; C10-C11-O12-H24 0°; hydrogen bond O12-H···O9 1.69 Å | 0.050 |